Calculated bonds broken and formed (isolated molecules, 298.15 K, bond dissociation enthalpies in kJ/mol, ±1.7 kJ/mol):

CC=S + bromine (BrBr) -> S=CBr + bromomethane (CBr): ΔH -14 kJ/mol
  broken: C-C in CC=S 359, Br-Br in bromine (BrBr) 192
  formed: C-Br in S=CBr 271, C-Br in bromomethane (CBr) 294